Calculated conformers (isolated molecules, atoms numbered as in the SMILES, hydrogens last, ±0.4 kJ/mol)

C#CCOc1cccc(OC(C)=O)c1:

conformer: shape | ΔE (kJ/mol)
1: C2-C3-O4-C5 -74°; C3-O4-C5-C6 -175°; C8-C9-O10-C11 121°; C9-O10-C11-C12 180° | 0.0
2: C2-C3-O4-C5 -74°; C3-O4-C5-C6 3°; C8-C9-O10-C11 -69°; C9-O10-C11-C12 179° | 1.8
3: C2-C3-O4-C5 -72°; C3-O4-C5-C6 -178°; C8-C9-O10-C11 -84°; C9-O10-C11-C12 179° | 1.9
4: C2-C3-O4-C5 -74°; C3-O4-C5-C6 4°; C8-C9-O10-C11 59°; C9-O10-C11-C12 -180° | 2.1
5: C2-C3-O4-C5 178°; C3-O4-C5-C6 -178°; C8-C9-O10-C11 129°; C9-O10-C11-C12 -179° | 3.3

C#CCOc1cccc(S(C)(=O)=O)c1:

1: C2-C3-O4-C5 -72°; C3-O4-C5-C6 -179°; C8-C9-S10-C11 -90° | 0.0
2: C2-C3-O4-C5 70°; C3-O4-C5-C6 -179°; C8-C9-S10-C11 -87° | 1.6
3: C2-C3-O4-C5 -72°; C3-O4-C5-C6 0°; C8-C9-S10-C11 -89° | 3.6
4: C2-C3-O4-C5 178°; C3-O4-C5-C6 -177°; C8-C9-S10-C11 -83° | 4.1

C#Cc1cccc(OCC(=O)O)c1:

1: C6-C7-O8-C9 -177°; C7-O8-C9-C10 -76°; O8-C9-C10-O11 -4°; C9-C10-O12-H20 179° | 0.0
2: C6-C7-O8-C9 -180°; C7-O8-C9-C10 -71°; O8-C9-C10-O11 161°; C9-C10-O12-H20 -179° | 0.5
3: C6-C7-O8-C9 -180°; C7-O8-C9-C10 -179°; O8-C9-C10-O11 -178°; C9-C10-O12-H20 -1° | 1.4
4: C6-C7-O8-C9 0°; C7-O8-C9-C10 180°; O8-C9-C10-O11 180°; C9-C10-O12-H20 0° | 2.0

C#Cc1cccc(OCC(C)=O)c1:

1: C6-C7-O8-C9 -179°; C7-O8-C9-C10 -74°; O8-C9-C10-C11 -23° | 0.0
2: C6-C7-O8-C9 1°; C7-O8-C9-C10 -73°; O8-C9-C10-C11 -25° | 0.1
3: C6-C7-O8-C9 0°; C7-O8-C9-C10 180°; O8-C9-C10-C11 -3° | 2.4

C#Cc1cccc(OCC=O)c1:

1: C6-C7-O8-C9 180°; C7-O8-C9-C10 -180°; O8-C9-C10-O11 -179° | 0.0
2: C6-C7-O8-C9 180°; C7-O8-C9-C10 72°; O8-C9-C10-O11 -167° | 0.6
3: C6-C7-O8-C9 -1°; C7-O8-C9-C10 72°; O8-C9-C10-O11 -164° | 0.8
4: C6-C7-O8-C9 1°; C7-O8-C9-C10 178°; O8-C9-C10-O11 -179° | 0.9
5: C6-C7-O8-C9 -178°; C7-O8-C9-C10 -76°; O8-C9-C10-O11 1° | 5.1

C#Cc1cccc(OCCN)c1:

1: C6-C7-O8-C9 -180°; C7-O8-C9-C10 -179°; O8-C9-C10-N11 66°; C9-C10-N11-H21 180° | 0.0
2: C6-C7-O8-C9 179°; C7-O8-C9-C10 -178°; O8-C9-C10-N11 62°; C9-C10-N11-H21 -55° | 0.6
3: C6-C7-O8-C9 -1°; C7-O8-C9-C10 179°; O8-C9-C10-N11 -66°; C9-C10-N11-H21 63° | 0.8
4: C6-C7-O8-C9 -2°; C7-O8-C9-C10 -178°; O8-C9-C10-N11 62°; C9-C10-N11-H21 -56° | 1.7
5: C6-C7-O8-C9 -180°; C7-O8-C9-C10 180°; O8-C9-C10-N11 -180°; C9-C10-N11-H21 -60° | 5.1